Bond lengths and angles (computed, gas phase, atoms numbered as in the SMILES, hydrogens last):

C[C@H](CS(N)(=O)=O)[C@@]12CC[C@H]1CCNC2:

bond	length (Å)
C1-C2	1.531
C2-C3	1.531
C3-S4	1.777
S4-N5	1.649
S4=O6	1.430
S4=O7	1.431
C2-C8	1.548
C8-C9	1.556
C9-C10	1.561
C10-C11	1.545
C11-C12	1.511
C12-C13	1.547
C13-N14	1.466
N14-C15	1.468
C11-C8	1.540
C15-C8	1.532

angle	value (degrees)
C1-C2-C3	110.5
C1-C2-C8	110.3
C3-C2-C8	115.0
C2-C3-S4	112.2
C3-S4-N5	101.7
C3-S4-O6	110.1
C3-S4-O7	107.3
N5-S4-O6	106.9
N5-S4-O7	108.0
O6-S4-O7	121.1
C2-C8-C9	112.3
C2-C8-C11	118.0
C2-C8-C15	108.5
C9-C8-C11	86.1

C[C@H](CS(N)(=O)=O)[C@@]12CC[C@@H]1CCNC2:

bond	length (Å)
C1-C2	1.525
C2-C3	1.532
C3-S4	1.769
S4-N5	1.651
S4=O6	1.429
S4=O7	1.430
C2-C8	1.529
C8-C9	1.552
C9-C10	1.543
C10-C11	1.545
C11-C12	1.519
C12-C13	1.526
C13-N14	1.458
N14-C15	1.458
C11-C8	1.561
C15-C8	1.542

angle	value (degrees)
C1-C2-C3	111.1
C1-C2-C8	113.9
C3-C2-C8	109.9
C2-C3-S4	114.4
C3-S4-N5	102.5
C3-S4-O6	107.2
C3-S4-O7	109.3
N5-S4-O6	108.2
N5-S4-O7	106.7
O6-S4-O7	121.3
C2-C8-C9	114.9
C2-C8-C11	116.2
C2-C8-C15	114.1
C9-C8-C11	87.6

C#C[P@H]Cc1ccc([N+](=O)[O-])cc1:

bond	length (Å)
C1#C2	1.211
C2-P3	1.765
P3-C4	1.863
C4-C5	1.495
C5:C6	1.397
C6:C7	1.386
C7:C8	1.387
C8-N9	1.466
N9=O10	1.222
N9-O11	1.222
C8:C12	1.385
C12:C13	1.388
C13:C5	1.396

angle	value (degrees)
C1-C2-P3	174.6
C2-P3-C4	100.2
P3-C4-C5	115.3
C4-C5-C6	120.4
C4-C5-C13	120.7
C6-C5-C13	119.0
C5-C6-C7	121.0
C6-C7-C8	118.4
C7-C8-N9	118.9
C7-C8-C12	122.2
N9-C8-C12	118.9
C8-N9-O10	117.7
C8-N9-O11	117.6
O10-N9-O11	124.7